Calculated electron affinities of radicals (isolated molecules, 298.15 K, ±1.9 kJ/mol):

radical	anion	electron affinity (kJ/mol)
N#CC([O])(CF)CBr	N#CC([O-])(CF)CBr	351